Effects of one substituent (computed, gas phase, 298.15 K, ±2 kJ/mol)

Bond dissociation enthalpy:

| substituent | molecule | product | bond dissociation enthalpy (kJ/mol) |
| --- | --- | --- | --- |
| aminomethyl | NCc1ccc2c(C(F)(F)F)c[nH]c2c1 | NCc1ccc2c(C(F)(F)F)[c][nH]c2c1 + [H] | 504.5 |
| tert-butyl | CC(C)(C)c1ccc2c(C(F)(F)F)c[nH]c2c1 | CC(C)(C)c1ccc2c(C(F)(F)F)[c][nH]c2c1 + [H] | 504.8 |
| isopropyl | CC(C)c1ccc2c(C(F)(F)F)c[nH]c2c1 | CC(C)c1ccc2c(C(F)(F)F)[c][nH]c2c1 + [H] | 504.9 |
| hydroxymethyl | OCc1ccc2c(C(F)(F)F)c[nH]c2c1 | OCc1ccc2c(C(F)(F)F)[c][nH]c2c1 + [H] | 504.9 |
| methyl | Cc1ccc2c(C(F)(F)F)c[nH]c2c1 | Cc1ccc2c(C(F)(F)F)[c][nH]c2c1 + [H] | 505.0 |
| ethyl | CCc1ccc2c(C(F)(F)F)c[nH]c2c1 | CCc1ccc2c(C(F)(F)F)[c][nH]c2c1 + [H] | 505.0 |
| H | FC(F)(F)c1c[nH]c2ccccc12 | FC(F)(F)c1[c][nH]c2ccccc12 + [H] | 505.0 |
| cyclopropyl | FC(F)(F)c1c[nH]c2cc(C3CC3)ccc12 | FC(F)(F)c1[c][nH]c2cc(C3CC3)ccc12 + [H] | 505.0 |
| acetyl | CC(=O)c1ccc2c(C(F)(F)F)c[nH]c2c1 | CC(=O)c1ccc2c(C(F)(F)F)[c][nH]c2c1 + [H] | 505.1 |
| dimethylamino | CN(C)c1ccc2c(C(F)(F)F)c[nH]c2c1 | CN(C)c1ccc2c(C(F)(F)F)[c][nH]c2c1 + [H] | 505.2 |
| methoxycarbonyl | COC(=O)c1ccc2c(C(F)(F)F)c[nH]c2c1 | COC(=O)c1ccc2c(C(F)(F)F)[c][nH]c2c1 + [H] | 505.2 |
| acetamido | CC(=O)Nc1ccc2c(C(F)(F)F)c[nH]c2c1 | CC(=O)Nc1ccc2c(C(F)(F)F)[c][nH]c2c1 + [H] | 505.3 |
| methylthio | CSc1ccc2c(C(F)(F)F)c[nH]c2c1 | CSc1ccc2c(C(F)(F)F)[c][nH]c2c1 + [H] | 505.3 |
| carbamoyl | NC(=O)c1ccc2c(C(F)(F)F)c[nH]c2c1 | NC(=O)c1ccc2c(C(F)(F)F)[c][nH]c2c1 + [H] | 505.3 |
| amino | Nc1ccc2c(C(F)(F)F)c[nH]c2c1 | Nc1ccc2c(C(F)(F)F)[c][nH]c2c1 + [H] | 505.3 |
| vinyl | C=Cc1ccc2c(C(F)(F)F)c[nH]c2c1 | C=Cc1ccc2c(C(F)(F)F)[c][nH]c2c1 + [H] | 505.4 |
| formyl | O=Cc1ccc2c(C(F)(F)F)c[nH]c2c1 | O=Cc1ccc2c(C(F)(F)F)[c][nH]c2c1 + [H] | 505.4 |
| carboxy | O=C(O)c1ccc2c(C(F)(F)F)c[nH]c2c1 | O=C(O)c1ccc2c(C(F)(F)F)[c][nH]c2c1 + [H] | 505.5 |
| acetoxy | CC(=O)Oc1ccc2c(C(F)(F)F)c[nH]c2c1 | CC(=O)Oc1ccc2c(C(F)(F)F)[c][nH]c2c1 + [H] | 505.5 |
| trifluoromethyl | FC(F)(F)c1ccc2c(C(F)(F)F)c[nH]c2c1 | FC(F)(F)c1ccc2c(C(F)(F)F)[c][nH]c2c1 + [H] | 505.6 |
| ethynyl | C#Cc1ccc2c(C(F)(F)F)c[nH]c2c1 | C#Cc1ccc2c(C(F)(F)F)[c][nH]c2c1 + [H] | 505.6 |
| mercapto | FC(F)(F)c1c[nH]c2cc(S)ccc12 | FC(F)(F)c1[c][nH]c2cc(S)ccc12 + [H] | 505.7 |
| hydroxy | Oc1ccc2c(C(F)(F)F)c[nH]c2c1 | Oc1ccc2c(C(F)(F)F)[c][nH]c2c1 + [H] | 505.7 |
| methoxy | COc1ccc2c(C(F)(F)F)c[nH]c2c1 | COc1ccc2c(C(F)(F)F)[c][nH]c2c1 + [H] | 505.7 |
| bromo | FC(F)(F)c1c[nH]c2cc(Br)ccc12 | FC(F)(F)c1[c][nH]c2cc(Br)ccc12 + [H] | 505.9 |
| chloro | FC(F)(F)c1c[nH]c2cc(Cl)ccc12 | FC(F)(F)c1[c][nH]c2cc(Cl)ccc12 + [H] | 506.0 |
| methylsulfonyl | CS(=O)(=O)c1ccc2c(C(F)(F)F)c[nH]c2c1 | CS(=O)(=O)c1ccc2c(C(F)(F)F)[c][nH]c2c1 + [H] | 506.0 |
| fluoro | Fc1ccc2c(C(F)(F)F)c[nH]c2c1 | Fc1ccc2c(C(F)(F)F)[c][nH]c2c1 + [H] | 506.1 |
| nitro | O=[N+]([O-])c1ccc2c(C(F)(F)F)c[nH]c2c1 | O=[N+]([O-])c1ccc2c(C(F)(F)F)[c][nH]c2c1 + [H] | 506.6 |
| cyano | N#Cc1ccc2c(C(F)(F)F)c[nH]c2c1 | N#Cc1ccc2c(C(F)(F)F)[c][nH]c2c1 + [H] | 506.7 |

| substituent | molecule | product | bond dissociation enthalpy (kJ/mol) |
| --- | --- | --- | --- |
| acetyl | CC(=O)c1ccccc1O | CC(=O)c1cc[c]cc1O + [H] | 470.4 |
| methoxycarbonyl | COC(=O)c1ccccc1O | COC(=O)c1cc[c]cc1O + [H] | 470.5 |
| formyl | O=Cc1ccccc1O | O=Cc1cc[c]cc1O + [H] | 470.5 |
| carboxy | O=C(O)c1ccccc1O | O=C(O)c1cc[c]cc1O + [H] | 470.6 |
| aminomethyl | NCc1ccccc1O | NCc1cc[c]cc1O + [H] | 470.8 |
| carbamoyl | NC(=O)c1ccccc1O | NC(=O)c1cc[c]cc1O + [H] | 470.9 |
| H | phenol, Oc1ccccc1 | Oc1c[c]ccc1 + [H] | 471.2 |
| vinyl | C=Cc1ccccc1O | C=Cc1cc[c]cc1O + [H] | 471.3 |
| methylthio | CSc1ccccc1O | CSc1cc[c]cc1O + [H] | 471.4 |
| hydroxymethyl | OCc1ccccc1O | OCc1cc[c]cc1O + [H] | 471.4 |
| dimethylamino | CN(C)c1ccccc1O | CN(C)c1cc[c]cc1O + [H] | 471.6 |
| cyclopropyl | Oc1ccccc1C1CC1 | Oc1c[c]ccc1C1CC1 + [H] | 471.7 |
| mercapto | Oc1ccccc1S | Oc1c[c]ccc1S + [H] | 471.7 |
| methylsulfonyl | CS(=O)(=O)c1ccccc1O | CS(=O)(=O)c1cc[c]cc1O + [H] | 471.8 |
| benzyl | Oc1ccccc1Cc1ccccc1 | Oc1c[c]ccc1Cc1ccccc1 + [H] | 471.8 |
| phenyl | Oc1ccccc1-c1ccccc1 | Oc1c[c]ccc1-c1ccccc1 + [H] | 471.9 |
| ethynyl | C#Cc1ccccc1O | C#Cc1cc[c]cc1O + [H] | 471.9 |
| ethyl | CCc1ccccc1O | CCc1cc[c]cc1O + [H] | 472.2 |
| isopropyl | CC(C)c1ccccc1O | CC(C)c1cc[c]cc1O + [H] | 472.2 |
| methyl | Cc1ccccc1O | Cc1cc[c]cc1O + [H] | 472.3 |
| cyano | N#Cc1ccccc1O | N#Cc1cc[c]cc1O + [H] | 472.7 |
| trifluoromethyl | Oc1ccccc1C(F)(F)F | Oc1c[c]ccc1C(F)(F)F + [H] | 472.8 |
| tert-butyl | CC(C)(C)c1ccccc1O | CC(C)(C)c1cc[c]cc1O + [H] | 472.9 |
| acetamido | CC(=O)Nc1ccccc1O | CC(=O)Nc1cc[c]cc1O + [H] | 473.1 |
| nitro | O=[N+]([O-])c1ccccc1O | O=[N+]([O-])c1cc[c]cc1O + [H] | 473.1 |
| amino | Nc1ccccc1O | Nc1cc[c]cc1O + [H] | 473.4 |
| bromo | Oc1ccccc1Br | Oc1c[c]ccc1Br + [H] | 473.6 |
| acetoxy | CC(=O)Oc1ccccc1O | CC(=O)Oc1cc[c]cc1O + [H] | 473.7 |
| chloro | Oc1ccccc1Cl | Oc1c[c]ccc1Cl + [H] | 473.8 |
| methoxy | COc1ccccc1O | COc1cc[c]cc1O + [H] | 474.5 |
| hydroxy | Oc1ccccc1O | Oc1c[c]ccc1O + [H] | 474.6 |
| fluoro | Oc1ccccc1F | Oc1c[c]ccc1F + [H] | 474.7 |

Proton affinity:

| substituent | molecule | product | proton affinity (kJ/mol) |
| --- | --- | --- | --- |
| cyano | N#CCOC(=O)C(O)C#N | N#CCOC(=[OH+])C(O)C#N | 739.2 |
| nitro | N#CCOC(=O)C(O)[N+](=O)[O-] | N#CCOC(=[OH+])C(O)[N+](=O)[O-] | 747.3 |
| fluoro | N#CCOC(=O)C(O)F | N#CCOC(=[OH+])C(O)F | 753.3 |
| trifluoromethyl | N#CCOC(=O)C(O)C(F)(F)F | N#CCOC(=[OH+])C(O)C(F)(F)F | 758.2 |
| chloro | N#CCOC(=O)C(O)Cl | N#CCOC(=[OH+])C(O)Cl | 760.9 |
| bromo | N#CCOC(=O)C(O)Br | N#CCOC(=[OH+])C(O)Br | 765.5 |
| hydroxy | N#CCOC(=O)C(O)O | N#CCOC(=[OH+])C(O)O | 777.9 |
| formyl | N#CCOC(=O)C(O)C=O | N#CCOC(=[OH+])C(O)C=O | 780.6 |
| methylsulfonyl | CS(=O)(=O)C(O)C(=O)OCC#N | CS(=O)(=O)C(O)C(=[OH+])OCC#N | 784.6 |
| mercapto | N#CCOC(=O)C(O)S | N#CCOC(=[OH+])C(O)S | 788.2 |
| H | N#CCOC(=O)CO | N#CCOC(=[OH+])CO | 788.5 |
| ethynyl | C#CC(O)C(=O)OCC#N | C#CC(O)C(=[OH+])OCC#N | 789.6 |
| methoxy | COC(O)C(=O)OCC#N | COC(O)C(=[OH+])OCC#N | 790.3 |
| carboxy | N#CCOC(=O)C(O)C(=O)O | N#CCOC(=[OH+])C(O)C(=O)O | 792.7 |
| acetyl | CC(=O)C(O)C(=O)OCC#N | CC(=O)C(O)C(=[OH+])OCC#N | 794.7 |
| methylthio | CSC(O)C(=O)OCC#N | CSC(O)C(=[OH+])OCC#N | 796.3 |
| methyl | CC(O)C(=O)OCC#N | CC(O)C(=[OH+])OCC#N | 801.6 |
| methoxycarbonyl | COC(=O)C(O)C(=O)OCC#N | COC(=O)C(O)C(=[OH+])OCC#N | 802.6 |
| hydroxymethyl | N#CCOC(=O)C(O)CO | N#CCOC(=[OH+])C(O)CO | 803.1 |
| vinyl | C=CC(O)C(=O)OCC#N | C=CC(O)C(=[OH+])OCC#N | 803.2 |
| isopropyl | CC(C)C(O)C(=O)OCC#N | CC(C)C(O)C(=[OH+])OCC#N | 804.7 |
| acetoxy | CC(=O)OC(O)C(=O)OCC#N | CC(=O)OC(O)C(=[OH+])OCC#N | 806.6 |
| ethyl | CCC(O)C(=O)OCC#N | CCC(O)C(=[OH+])OCC#N | 808.2 |
| dimethylamino | CN(C)C(O)C(=O)OCC#N | CN(C)C(O)C(=[OH+])OCC#N | 813.2 |
| cyclopropyl | N#CCOC(=O)C(O)C1CC1 | N#CCOC(=[OH+])C(O)C1CC1 | 814.1 |
| benzyl | N#CCOC(=O)C(O)Cc1ccccc1 | N#CCOC(=[OH+])C(O)Cc1ccccc1 | 816.9 |
| tert-butyl | CC(C)(C)C(O)C(=O)OCC#N | CC(C)(C)C(O)C(=[OH+])OCC#N | 816.9 |
| phenyl | N#CCOC(=O)C(O)c1ccccc1 | N#CCOC(=[OH+])C(O)c1ccccc1 | 818.5 |